Relaxed molecules: computed positions (Å); atoms in the order of the SMILES, hydrogens last

**C=C[C@@H](CC)OC/C=C/CC#N**

{"atoms": ["C", "C", "C", "C", "C", "O", "C", "C", "C", "C", "C", "N", "H", "H", "H", "H", "H", "H", "H", "H", "H", "H", "H", "H", "H", "H", "H"],
 "positions": [[-1.151, 0.209, -3.096], [-1.741, -0.178, -1.967], [-1.238, 0.169, -0.598], [-2.284, 0.935, 0.195], [-1.796, 1.377, 1.567], [-0.944, -1.015, 0.146], [0.174, -1.729, -0.337], [1.492, -1.207, 0.155], [1.627, -0.281, 1.099], [2.939, 0.238, 1.62], [4.101, -0.361, 0.965], [5.003, -0.846, 0.431], [-1.558, -0.045, -4.065], [-0.245, 0.801, -3.077], [-2.645, -0.778, -1.995], [-0.328, 0.776, -0.694], [-3.161, 0.293, 0.297], [-2.585, 1.8, -0.397], [-1.517, 0.517, 2.172], [-2.574, 1.926, 2.095], [-0.929, 2.033, 1.478], [0.049, -2.759, -0.001], [0.177, -1.747, -1.431], [2.372, -1.651, -0.3], [0.745, 0.15, 1.555], [2.998, 1.321, 1.491], [3.02, 0.052, 2.693]]}

Bonds of each atom but hydrogen, with their lengths:
C1: C2 1.331, H13 1.081, H14 1.082
C2: C1 1.331, C3 1.499, H15 1.085
C3: C2 1.499, C4 1.520, O6 1.429, H16 1.098
C4: C3 1.520, C5 1.522, H17 1.092, H18 1.091
C5: C4 1.522, H19 1.088, H20 1.089, H21 1.091
O6: C3 1.429, C7 1.412
C7: O6 1.412, C8 1.501, H22 1.091, H23 1.094
C8: C7 1.501, C9 1.329, H24 1.086
C9: C8 1.329, C10 1.504, H25 1.082
C10: C9 1.504, C11 1.462, H26 1.092, H27 1.092
C11: C10 1.462, N12 1.155
N12: C11 1.155

C3 [C@@H]: H16, C4, O6 clockwise seen from C2
C8=C9 E: C7 and C10 on opposite sides

**C#Cc1cccc(OC(F)(F)F)c1**

{"atoms": ["C", "C", "C", "C", "C", "C", "C", "O", "C", "F", "F", "F", "C", "H", "H", "H", "H", "H"],
 "positions": [[1.057, 3.083, 2.663], [0.921, 2.173, 1.883], [0.771, 1.094, 0.955], [1.897, 0.46, 0.418], [1.734, -0.579, -0.481], [0.466, -1.009, -0.868], [-0.639, -0.37, -0.325], [-1.961, -0.687, -0.613], [-2.254, -1.681, -1.471], [-3.568, -1.758, -1.55], [-1.772, -1.463, -2.694], [-1.788, -2.863, -1.067], [-0.503, 0.672, 0.578], [1.176, 3.885, 3.349], [2.882, 0.789, 0.712], [2.601, -1.071, -0.896], [0.364, -1.82, -1.57], [-1.386, 1.147, 0.979]]}

Bonds of each atom but hydrogen, with their lengths:
C1: C2 1.206, H14 1.062
C2: C1 1.206, C3 1.431
C3: C2 1.431, C4 1.399, C13 1.394
C4: C3 1.399, C5 1.384, H15 1.079
C5: C4 1.384, C6 1.394, H16 1.080
C6: C5 1.394, C7 1.387, H17 1.077
C7: C6 1.387, O8 1.390, C13 1.386
O8: C7 1.390, C9 1.345
C9: O8 1.345, F10 1.319, F11 1.333, F12 1.333
F10: C9 1.319
F11: C9 1.333
F12: C9 1.333
C13: C3 1.394, C7 1.386, H18 1.080

**O=CC(Cl)Cl**

{"atoms": ["O", "C", "C", "Cl", "Cl", "H", "H"],
 "positions": [[1.253, -1.404, 0.347], [0.18, -0.891, 0.185], [0.032, 0.589, -0.115], [-0.779, 0.753, -1.676], [-0.914, 1.319, 1.186], [-0.771, -1.443, 0.241], [0.998, 1.075, -0.167]]}

Bonds of each atom but hydrogen, with their lengths:
O1: C2 1.200
C2: O1 1.200, C3 1.517, H6 1.101
C3: C2 1.517, Cl4 1.767, Cl5 1.766, H7 1.083
Cl4: C3 1.767
Cl5: C3 1.766

**C[S@@](=O)/C=C\C=C\CN**

{"atoms": ["C", "S", "O", "C", "C", "C", "C", "C", "N", "H", "H", "H", "H", "H", "H", "H", "H", "H", "H", "H"],
 "positions": [[2.377, 1.629, 1.919], [0.808, 2.081, 1.168], [0.761, 3.563, 1.165], [1.253, 1.592, -0.477], [0.675, 0.578, -1.137], [-0.349, -0.309, -0.615], [-0.834, -1.328, -1.338], [-1.898, -2.274, -0.88], [-2.449, -1.901, 0.416], [3.175, 2.159, 1.403], [2.509, 0.55, 1.85], [2.328, 1.942, 2.959], [1.994, 2.238, -0.934], [0.998, 0.392, -2.157], [-0.718, -0.144, 0.388], [-0.448, -1.499, -2.338], [-2.65, -2.347, -1.675], [-1.46, -3.27, -0.787], [-3.092, -2.61, 0.737], [-2.978, -1.042, 0.335]]}

Bonds of each atom but hydrogen, with their lengths:
C1: S2 1.797, H10 1.088, H11 1.089, H12 1.087
S2: C1 1.797, O3 1.483, C4 1.773
O3: S2 1.483
C4: S2 1.773, C5 1.341, H13 1.084
C5: C4 1.341, C6 1.452, H14 1.086
C6: C5 1.452, C7 1.340, H15 1.081
C7: C6 1.340, C8 1.496, H16 1.085
C8: C7 1.496, N9 1.457, H17 1.097, H18 1.092
N9: C8 1.457, H19 1.010, H20 1.012

C4=C5 Z: S2 and C6 on the same side
C6=C7 E: C5 and C8 on opposite sides

**O=C(CC1CCC1)C[C@@H](O)C(F)F**

{"atoms": ["O", "C", "C", "C", "C", "C", "C", "C", "C", "O", "C", "F", "F", "H", "H", "H", "H", "H", "H", "H", "H", "H", "H", "H", "H", "H", "H"],
 "positions": [[1.4, 1.312, 0.118], [0.317, 0.996, 0.575], [0.036, -0.391, 1.081], [1.188, -1.355, 0.89], [1.364, -1.798, -0.583], [0.544, -3.07, -0.265], [0.803, -2.814, 1.237], [-0.796, 2.021, 0.688], [-1.03, 2.799, -0.609], [0.131, 3.399, -1.117], [-1.661, 1.922, -1.675], [-2.91, 1.55, -1.284], [-0.947, 0.773, -1.84], [-0.867, -0.745, 0.573], [-0.238, -0.302, 2.139], [2.079, -0.961, 1.375], [0.983, -1.125, -1.348], [2.404, -2.031, -0.802], [-0.507, -2.952, -0.524], [0.899, -4.011, -0.678], [1.662, -3.376, 1.598], [-0.028, -2.958, 1.926], [-1.725, 1.551, 1.009], [-0.495, 2.735, 1.456], [-1.753, 3.593, -0.412], [0.874, 2.82, -0.889], [-1.724, 2.422, -2.639]]}

Bonds of each atom but hydrogen, with their lengths:
O1: C2 1.217
C2: O1 1.217, C3 1.503, C8 1.517
C3: C2 1.503, C4 1.514, H14 1.095, H15 1.097
C4: C3 1.514, C5 1.548, C7 1.548, H16 1.088
C5: C4 1.548, C6 1.546, H17 1.088, H18 1.088
C6: C5 1.546, C7 1.546, H19 1.089, H20 1.087
C7: C4 1.548, C6 1.546, H21 1.088, H22 1.089
C8: C2 1.517, C9 1.530, H23 1.089, H24 1.091
C9: C8 1.530, O10 1.402, C11 1.518, H25 1.092
O10: C9 1.402, H26 0.969
C11: C9 1.518, F12 1.361, F13 1.363, H27 1.088
F12: C11 1.361
F13: C11 1.363

C9 [C@@H]: H25, O10, C11 clockwise seen from C8

**N/N=C/C=C/OC(F)(F)F**

{"atoms": ["N", "N", "C", "C", "C", "O", "C", "F", "F", "F", "H", "H", "H", "H", "H"],
 "positions": [[0.822, 3.454, 1.269], [0.681, 2.582, 0.216], [0.341, 1.381, 0.505], [0.104, 0.426, -0.553], [-0.246, -0.831, -0.292], [-0.45, -1.712, -1.34], [-0.861, -2.946, -0.991], [-2.029, -2.926, -0.347], [-0.997, -3.656, -2.092], [0.012, -3.56, -0.189], [1.107, 3.013, 2.136], [1.455, 4.193, 1.011], [0.219, 1.056, 1.543], [0.221, 0.763, -1.574], [-0.381, -1.235, 0.7]]}

Bonds of each atom but hydrogen, with their lengths:
N1: N2 1.374, H11 1.014, H12 1.007
N2: N1 1.374, C3 1.281
C3: N2 1.281, C4 1.445, H13 1.095
C4: C3 1.445, C5 1.331, H14 1.082
C5: C4 1.331, O6 1.384, H15 1.080
O6: C5 1.384, C7 1.347
C7: O6 1.347, F8 1.334, F9 1.317, F10 1.335
F8: C7 1.334
F9: C7 1.317
F10: C7 1.335

N2=C3 E: N1 and C4 on opposite sides
C4=C5 E: C3 and O6 on opposite sides